Calculated bond lengths and angles (isolated molecules, atoms numbered as in the SMILES, hydrogens last)

**CC(=O)[C@@H]1N[C@H](COc2cnc(/C=N/O)[nH]2)O[C@@H]2CCCC[C@@H]21**

bond: length (Å)
C1-C2: 1.505
C2=O3: 1.210
C2-C4: 1.518
C4-N5: 1.448
N5-C6: 1.430
C6-C7: 1.513
C7-O8: 1.427
O8-C9: 1.346
C9:C10: 1.372
C10:N11: 1.378
N11:C12: 1.314
C12-C13: 1.443
C13=N14: 1.279
N14-O15: 1.398
C12:N16: 1.366
C6-O17: 1.421
O17-C18: 1.423
C18-C19: 1.516
C19-C20: 1.524
C20-C21: 1.523
C21-C22: 1.526
C22-C23: 1.529
C23-C4: 1.548
N16:C9: 1.364
C23-C18: 1.531

angle: value (degrees)
C1-C2-O3: 122.3
C1-C2-C4: 116.7
O3-C2-C4: 120.9
C2-C4-N5: 109.3
C2-C4-C23: 110.2
N5-C4-C23: 112.8
C4-N5-C6: 113.6
N5-C6-C7: 109.9
N5-C6-O17: 114.8
C7-C6-O17: 107.5
C6-C7-O8: 111.7
C7-O8-C9: 116.5
O8-C9-C10: 136.0
O8-C9-N16: 117.3

**CC(=O)[C@@H]1N[C@H](F)S[C@@](C)(P(C)C)[C@H]1OC(F)(F)F**

bond: length (Å)
C1-C2: 1.497
C2=O3: 1.209
C2-C4: 1.533
C4-N5: 1.452
N5-C6: 1.417
C6-F7: 1.365
C6-S8: 1.836
S8-C9: 1.834
C9-C10: 1.526
C9-P11: 1.893
P11-C12: 1.838
P11-C13: 1.834
C9-C14: 1.537
C14-O15: 1.454
O15-C16: 1.341
C16-F17: 1.335
C16-F18: 1.323
C16-F19: 1.335
C14-C4: 1.541

angle: value (degrees)
C1-C2-O3: 123.6
C1-C2-C4: 117.6
O3-C2-C4: 118.8
C2-C4-N5: 105.9
C2-C4-C14: 109.7
N5-C4-C14: 113.5
C4-N5-C6: 113.8
N5-C6-F7: 108.6
N5-C6-S8: 114.2
F7-C6-S8: 105.4
C6-S8-C9: 97.8
S8-C9-C10: 104.8
S8-C9-P11: 107.1
S8-C9-C14: 107.3

**CC(=O)[C@@H]1N[C@@H]1NC(=O)Nc1cccc2ncccc12**

bond: length (Å)
C1-C2: 1.498
C2=O3: 1.215
C2-C4: 1.496
C4-N5: 1.467
N5-C6: 1.454
C6-N7: 1.420
N7-C8: 1.364
C8=O9: 1.220
C8-N10: 1.379
N10-C11: 1.418
C11:C12: 1.374
C12:C13: 1.411
C13:C14: 1.370
C14:C15: 1.415
C15:N16: 1.364
N16:C17: 1.313
C17:C18: 1.413
C18:C19: 1.368
C19:C20: 1.416
C6-C4: 1.488
C20:C11: 1.425
C20:C15: 1.419

angle: value (degrees)
C1-C2-O3: 123.3
C1-C2-C4: 116.4
O3-C2-C4: 120.3
C2-C4-N5: 117.8
C2-C4-C6: 118.5
N5-C4-C6: 59.0
C4-N5-C6: 61.3
N5-C6-N7: 118.8
N5-C6-C4: 59.8
N7-C6-C4: 120.0
C6-N7-C8: 121.6
N7-C8-O9: 123.0
N7-C8-N10: 115.6
O9-C8-N10: 121.4

**CC(=O)[C@@H]1N[C@]2(CC=O)C[C@@H](NCc3ncc[nH]3)C[C@H]12**

bond: length (Å)
C1-C2: 1.503
C2=O3: 1.213
C2-C4: 1.509
C4-N5: 1.469
N5-C6: 1.488
C6-C7: 1.530
C7-C8: 1.497
C8=O9: 1.214
C6-C10: 1.539
C10-C11: 1.531
C11-N12: 1.465
N12-C13: 1.461
C13-C14: 1.495
C14:N15: 1.315
N15:C16: 1.378
C16:C17: 1.367
C17:N18: 1.374
C11-C19: 1.532
C19-C20: 1.533
C20-C4: 1.562
C20-C6: 1.558
N18:C14: 1.357

angle: value (degrees)
C1-C2-O3: 122.7
C1-C2-C4: 116.1
O3-C2-C4: 121.2
C2-C4-N5: 115.3
C2-C4-C20: 114.7
N5-C4-C20: 91.1
C4-N5-C6: 91.9
N5-C6-C7: 111.4
N5-C6-C10: 117.9
N5-C6-C20: 90.5
C7-C6-C10: 111.9
C7-C6-C20: 119.6
C10-C6-C20: 104.1
C6-C7-C8: 111.2

**CC(=O)[C@@H]1N[C@]2(CC=O)C[C@H](NCc3ncc[nH]3)C[C@H]12**

bond: length (Å)
C1-C2: 1.501
C2=O3: 1.218
C2-C4: 1.498
C4-N5: 1.471
N5-C6: 1.498
C6-C7: 1.515
C7-C8: 1.502
C8=O9: 1.209
C6-C10: 1.523
C10-C11: 1.535
C11-N12: 1.457
N12-C13: 1.459
C13-C14: 1.490
C14:N15: 1.314
N15:C16: 1.377
C16:C17: 1.366
C17:N18: 1.374
C11-C19: 1.553
C19-C20: 1.531
C20-C4: 1.557
C20-C6: 1.556
N18:C14: 1.361

angle: value (degrees)
C1-C2-O3: 122.2
C1-C2-C4: 116.3
O3-C2-C4: 121.5
C2-C4-N5: 117.9
C2-C4-C20: 117.1
N5-C4-C20: 91.5
C4-N5-C6: 91.4
N5-C6-C7: 110.0
N5-C6-C10: 115.8
N5-C6-C20: 90.6
C7-C6-C10: 114.1
C7-C6-C20: 117.1
C10-C6-C20: 107.3
C6-C7-C8: 115.0

**CC(=O)[C@@H]1N[C@@]23CNCCCC[C@H]2CNC[C@H]3N1[Si](C)(C)C**

bond: length (Å)
C1-C2: 1.506
C2=O3: 1.212
C2-C4: 1.532
C4-N5: 1.485
N5-C6: 1.470
C6-C7: 1.552
C7-N8: 1.461
N8-C9: 1.458
C9-C10: 1.519
C10-C11: 1.529
C11-C12: 1.538
C12-C13: 1.534
C13-C14: 1.530
C14-N15: 1.453
N15-C16: 1.452
C16-C17: 1.533
C17-N18: 1.460
N18-Si19: 1.729
Si19-C20: 1.870
Si19-C21: 1.867
Si19-C22: 1.866
N18-C4: 1.442
C13-C6: 1.536
C17-C6: 1.536

angle: value (degrees)
C1-C2-O3: 122.1
C1-C2-C4: 114.9
O3-C2-C4: 123.1
C2-C4-N5: 109.0
C2-C4-N18: 114.7
N5-C4-N18: 105.4
C4-N5-C6: 106.3
N5-C6-C7: 111.5
N5-C6-C13: 111.5
N5-C6-C17: 100.0
C7-C6-C13: 111.7
C7-C6-C17: 108.2
C13-C6-C17: 113.4
C6-C7-N8: 113.6